**Electron affinities of radicals, calculated (isolated molecules, 298.15 K, from a machine-learned potential, ±0.4 kcal/mol)**

radical: anion, electron affinity (kcal/mol)
CO[CH]C#[N+][O-]: CO[CH-]C#[N+][O-], 34.5
[NH]C#[N+][O-]: [NH-]C#[N+][O-], 49.0
N#C[CH]C#[N+][O-]: N#C[CH-]C#[N+][O-], 60.8
O=C(O)[CH]C#[N+][O-]: O=C(O)[CH-]C#[N+][O-], 60.9
[O]B(O)C#[N+][O-]: [O-][N+]#CB([O-])O, 93.6
[O]C(=O)CC#[N+][O-]: O=C([O-])CC#[N+][O-], 96.8